Conformers, computed (isolated molecules, atoms numbered as in the SMILES, hydrogens last, machine-learned potential, ±0.004 eV)

COC(=O)N(C)[C@@H]1CCNC1

| conformer | shape | energy above the lowest (eV) |
| --- | --- | --- |
| 1 | C1-O2-C3-O4 2°; O2-C3-N5-C6 -8°; C3-N5-C7-C8 64°; hydrogen bond N10-H···O4 2.28 Å | 0.000 |
| 2 | C1-O2-C3-O4 1°; O2-C3-N5-C6 -3°; C3-N5-C7-C8 -129° | 0.050 |
| 3 | C1-O2-C3-O4 0°; O2-C3-N5-C6 4°; C3-N5-C7-C8 56° | 0.058 |
| 4 | C1-O2-C3-O4 -1°; O2-C3-N5-C6 176°; C3-N5-C7-C8 64° | 0.071 |
| 5 | C1-O2-C3-O4 -2°; O2-C3-N5-C6 173°; C3-N5-C7-C8 -145° | 0.075 |

O[C@@H]1CC[C@@H](O)[C@H](O)C1

| conformer | shape | energy above the lowest (eV) |
| --- | --- | --- |
| 1 | H10-O1-C2-C3 -54°; C4-C5-O6-H17 -173°; C5-C7-O8-H19 -90°; O1 on C2 axial; O6 on C5 axial; O8 on C7 axial; hydrogen bond O8-H···O1 1.96 Å | 0.000 |
| 2 | H10-O1-C2-C3 177°; C4-C5-O6-H17 -65°; C5-C7-O8-H19 49°; O1 on C2 equatorial; O6 on C5 equatorial; O8 on C7 equatorial | 0.006 |
| 3 | H10-O1-C2-C3 61°; C4-C5-O6-H17 171°; C5-C7-O8-H19 172°; O1 on C2 equatorial; O6 on C5 equatorial; O8 on C7 equatorial | 0.017 |
| 4 | H10-O1-C2-C3 -60°; C4-C5-O6-H17 50°; C5-C7-O8-H19 43°; O1 on C2 equatorial; O6 on C5 equatorial; O8 on C7 equatorial | 0.034 |
| 5 | H10-O1-C2-C3 88°; C4-C5-O6-H17 -54°; C5-C7-O8-H19 61°; O1 on C2 axial; O6 on C5 axial; O8 on C7 axial; hydrogen bond O1-H···O8 1.98 Å | 0.049 |

O[C@@H]1CC[C@H](O)[C@@H](O)C1

| conformer | shape | energy above the lowest (eV) |
| --- | --- | --- |
| 1 | H10-O1-C2-C3 -58°; C4-C5-O6-H17 -169°; C5-C7-O8-H19 -167°; O1 on C2 axial; O6 on C5 equatorial; O8 on C7 equatorial; hydrogen bond O6-H···O8 2.28 Å | 0.000 |
| 2 | H10-O1-C2-C3 -178°; C4-C5-O6-H17 -163°; C5-C7-O8-H19 72°; O1 on C2 axial; O6 on C5 equatorial; O8 on C7 equatorial; hydrogen bond O6-H···O8 2.30 Å | 0.029 |
| 3 | H10-O1-C2-C3 53°; C4-C5-O6-H17 165°; C5-C7-O8-H19 -85°; O1 on C2 axial; O6 on C5 equatorial; O8 on C7 equatorial | 0.098 |
| 4 | H10-O1-C2-C3 61°; C4-C5-O6-H17 61°; C5-C7-O8-H19 -179°; O1 on C2 equatorial; O6 on C5 axial; O8 on C7 axial | 0.113 |
| 5 | H10-O1-C2-C3 -177°; C4-C5-O6-H17 177°; C5-C7-O8-H19 -61°; O1 on C2 equatorial; O6 on C5 axial; O8 on C7 axial | 0.135 |